## Bonds broken and formed (computed, isolated molecules, 298.15 K, bond dissociation enthalpies in kJ/mol, from a machine-learned potential, ±2 kJ/mol)

CC(C)C1CC(O)CCC1=O + Cl -> CC(C)Cl + O=C1CCC(O)CC1
Broken: C-C in CC(C)C1CC(O)CCC1=O 329.7, Cl-H in Cl 431.1
Formed: C-Cl in CC(C)Cl 356.8, C-H in O=C1CCC(O)CC1 385.2
ΔH = 760.8 - 742.0 = 18.8 kJ/mol